Geometry and vibrations of CS[C@H]1C[C@H]([C@H](N)c2cc(S)c(P(C)C)c(S(C)(=O)=O)c2)CO1, C15H24NO3PS3 (computed, gas phase, Å, at the energy minimum):

Vibrational wavenumbers, cm⁻¹: 12, 19, 34, 42, 57, 66, 90, 94, 120, 122, 135, 146, 155, 159, 170, 176, 190, 198, 204, 211, 224, 231, 250, 255, 269, 279, 287, 308, 316, 325, 347, 367, 405, 425, 435, 457, 483, 491, 547, 561, 571, 638, 650, 687, 691, 729, 733, 738, 748, 763, 777, 812, 829, 855, 892, 909, 916, 924, 930, 937, 941, 948, 959, 965, 969, 979, 980, 984, 988, 993, 1059, 1079, 1088, 1098, 1123, 1146, 1180, 1183, 1217, 1226, 1235, 1255, 1266, 1281, 1294, 1314, 1320, 1325, 1329, 1343, 1343, 1355, 1361, 1375, 1383, 1406, 1423, 1449, 1453, 1464, 1469, 1472, 1475, 1480, 1490, 1494, 1496, 1518, 1577, 1630, 1661, 2715, 2988, 3023, 3036, 3039, 3048, 3056, 3066, 3081, 3084, 3118, 3121, 3123, 3125, 3139, 3144, 3146, 3154, 3162, 3180, 3183, 3201, 3501, 3587
Zero-point energy: 10.244 eV
Entropy at 298.15 K (vibrations below 60 cm^-1 counted as 60): 731.6 J/(mol K)
Rotational constants (GHz): 0.297, 0.102, 0.089

47
CS[C@H]1C[C@H]([C@H](N)c2cc(S)c(P(C)C)c(S(C)(=O)=O)c2)CO1
C -1.4162 -1.1806 0.6400
C 3.6629 -1.0629 -0.2647
H 0.2055 3.2197 -1.7806
S -3.9822 -1.3522 -0.2379
H -5.2379 0.2409 -1.8377
H -3.6456 -2.4186 0.4936
C 1.6160 -2.1560 0.4469
H -4.5173 2.7809 1.0556
C -0.1338 0.8194 0.8303
C -4.9161 2.1506 0.2638
S -0.9450 3.3017 0.2620
H 1.6514 -0.6445 1.9637
C 0.9210 -1.3551 1.5568
O 0.2799 3.5580 0.9654
H 1.1704 -2.7772 3.0105
N 0.4073 -2.2862 2.5643
H -5.2266 1.1886 0.6691
H -0.0689 -1.7714 3.2949
C -0.6664 3.7583 -1.4195
C -4.4604 0.8783 -2.2494
H -4.9123 1.5419 -2.9869
H 2.8533 -3.2349 1.9486
C -1.1821 1.5279 0.2580
H -3.7269 0.2608 -2.7670
O -2.1598 3.9105 0.7218
H 0.9037 -2.8840 0.0574
H -0.4685 4.8282 -1.3934
H -5.7791 2.6500 -0.1772
C -2.4838 -0.4643 0.0898
C -0.2329 -0.5565 1.0014
C -2.3838 0.9187 -0.1646
H 0.7458 1.3572 1.1552
H 3.1943 -3.6258 0.2527
P -3.6306 1.9843 -1.0312
H 1.6679 -0.3124 -0.7545
H 6.4181 -0.1698 -0.7618
O 3.8580 -1.7854 0.9388
H 6.4406 -1.7505 0.0632
C 6.3200 -1.2458 -0.8912
S 4.7199 -1.6538 -1.6088
H 3.9241 -0.0275 -0.0524
H -1.5126 -2.2449 0.8102
H 2.1211 -1.7692 -1.6276
H -1.5570 3.5392 -1.9996
C 2.8928 -2.8299 0.9405
H 7.0828 -1.5925 -1.5836
C 2.1888 -1.2631 -0.6651